**Calculated vibrations (isolated molecules, harmonic)**

N/C=C/C=C/C=C/C(F)(F)F, C7H8F3N

Vibrational wavenumbers, cm⁻¹: 36, 63, 70, 119, 167, 187, 250, 254, 307, 350, 407, 433, 437, 495, 539, 552, 582, 610, 694, 808, 845, 879, 883, 938, 979, 1023, 1059, 1128, 1164, 1171, 1203, 1230, 1268, 1302, 1323, 1329, 1336, 1342, 1409, 1642, 1667, 1694, 1719, 3135, 3151, 3154, 3174, 3176, 3196, 3584, 3698
Zero-point energy: 3.853 eV
Entropy at 298.15 K (vibrations below 60 cm^-1 counted as 60): 444.8 J/(mol K)
Rotational constants (GHz): 4.595, 0.275, 0.272

N/C=C/C=C/C=C/CF, C7H10FN

Vibrational wavenumbers, cm⁻¹: 43, 70, 98, 131, 188, 214, 253, 307, 358, 371, 428, 487, 543, 587, 665, 801, 839, 880, 931, 972, 980, 1016, 1024, 1062, 1127, 1162, 1205, 1222, 1267, 1280, 1322, 1329, 1332, 1368, 1388, 1419, 1515, 1644, 1669, 1694, 1717, 3053, 3107, 3132, 3135, 3148, 3152, 3162, 3178, 3575, 3686
Zero-point energy: 4.292 eV
Entropy at 298.15 K (vibrations below 60 cm^-1 counted as 60): 414.9 J/(mol K)
Rotational constants (GHz): 12.502, 0.369, 0.366

N/C=C/C=C/C=C\CF, C7H10FN

Vibrational wavenumbers, cm⁻¹: 36, 69, 86, 119, 206, 210, 272, 312, 361, 408, 432, 523, 533, 607, 648, 758, 832, 874, 936, 978, 987, 1017, 1023, 1050, 1064, 1154, 1203, 1215, 1259, 1280, 1298, 1335, 1338, 1371, 1396, 1461, 1517, 1636, 1662, 1687, 1712, 3058, 3122, 3132, 3145, 3148, 3168, 3175, 3180, 3579, 3691
Zero-point energy: 4.294 eV
Entropy at 298.15 K (vibrations below 60 cm^-1 counted as 60): 416.5 J/(mol K)
Rotational constants (GHz): 6.357, 0.427, 0.407

N/C=C/C=C\C=C\CF, C7H10FN

Vibrational wavenumbers, cm⁻¹: 45, 82, 113, 118, 175, 206, 239, 299, 368, 426, 441, 506, 532, 587, 662, 771, 841, 852, 943, 972, 981, 1005, 1021, 1038, 1096, 1139, 1187, 1230, 1253, 1268, 1308, 1323, 1345, 1358, 1404, 1466, 1515, 1629, 1661, 1695, 1711, 3052, 3106, 3144, 3153, 3162, 3167, 3173, 3176, 3577, 3688
Zero-point energy: 4.290 eV
Entropy at 298.15 K (vibrations below 60 cm^-1 counted as 60): 416.3 J/(mol K)
Rotational constants (GHz): 4.496, 0.461, 0.427

N/C=C/C=C/C=C\Cl, C6H8ClN

Vibrational wavenumbers, cm⁻¹: 70, 75, 126, 176, 213, 297, 320, 408, 421, 484, 531, 617, 652, 719, 778, 830, 874, 925, 948, 1006, 1061, 1115, 1190, 1204, 1245, 1294, 1326, 1337, 1360, 1399, 1616, 1658, 1672, 1712, 3132, 3150, 3159, 3175, 3176, 3234, 3577, 3689
Zero-point energy: 3.468 eV
Entropy at 298.15 K (vibrations below 60 cm^-1 counted as 60): 393.7 J/(mol K)
Rotational constants (GHz): 6.768, 0.476, 0.445